Relaxed molecules: calculated positions (Å); atoms in the order of the SMILES, hydrogens last

CC/N=C(/COC(C)=O)OC

Bonds of each atom but hydrogen, with their lengths:
C1: C2 1.516, H12 1.088, H13 1.087, H14 1.089
C2: C1 1.516, N3 1.458, H15 1.092, H16 1.093
N3: C2 1.458, C4 1.266
C4: N3 1.266, C5 1.499, O10 1.358
C5: C4 1.499, O6 1.438, H17 1.085, H18 1.088
O6: C5 1.438, C7 1.349
C7: O6 1.349, C8 1.498, O9 1.204
C8: C7 1.498, H19 1.088, H20 1.087, H21 1.084
O9: C7 1.204
O10: C4 1.358, C11 1.425
C11: O10 1.425, H22 1.084, H23 1.088, H24 1.090

Double bonds: N3=C4, C7=O9

atom x y z
C1 0.277 3.293 2.428
C2 0.198 1.794 2.218
N3 0.426 1.476 0.813
C4 0.449 0.252 0.490
C5 0.707 -0.122 -0.938
O6 -0.499 -0.704 -1.463
C7 -0.389 -1.168 -2.725
C8 -1.696 -1.716 -3.210
O9 0.639 -1.132 -3.350
O10 0.236 -0.725 1.409
C11 0.500 -2.080 1.054
H12 1.254 3.667 2.129
H13 -0.475 3.800 1.828
H14 0.115 3.545 3.475
H15 0.934 1.277 2.838
H16 -0.780 1.414 2.524
H17 0.951 0.783 -1.485
H18 1.524 -0.833 -1.045
H19 -2.445 -0.927 -3.201
H20 -2.037 -2.503 -2.542
H21 -1.573 -2.103 -4.215
H22 0.232 -2.666 1.926
H23 -0.104 -2.392 0.205
H24 1.557 -2.228 0.835

CO[C@](O)(C[Si](C)(C)C)C(C)=O

Bonds of each atom but hydrogen, with their lengths:
C1: O2 1.418, H13 1.094, H14 1.085, H15 1.089
O2: C1 1.418, C3 1.412
C3: O2 1.412, O4 1.393, C5 1.517, C10 1.545
O4: C3 1.393, H16 0.969
C5: C3 1.517, Si6 1.896, H17 1.095, H18 1.092
Si6: C5 1.896, C7 1.872, C8 1.866, C9 1.863
C7: Si6 1.872, H19 1.091, H20 1.092, H21 1.090
C8: Si6 1.866, H22 1.089, H23 1.092, H24 1.092
C9: Si6 1.863, H25 1.092, H26 1.089, H27 1.089
C10: C3 1.545, C11 1.500, O12 1.213
C11: C10 1.500, H28 1.088, H29 1.090, H30 1.085
O12: C10 1.213

Double bond: C10=O12

atom x y z
C1 2.968 -0.018 -0.311
O2 1.634 0.462 -0.334
C3 0.833 0.013 0.739
O4 0.842 -1.376 0.847
C5 -0.570 0.517 0.458
Si6 -1.512 -0.434 -0.885
C7 -2.877 0.709 -1.463
C8 -2.274 -1.971 -0.150
C9 -0.410 -0.882 -2.319
C10 1.411 0.597 2.047
C11 1.484 2.090 2.171
O12 1.794 -0.157 2.916
H13 3.512 0.339 0.569
H14 3.446 0.370 -1.205
H15 2.992 -1.107 -0.325
H16 1.294 -1.578 1.680
H17 -1.161 0.451 1.378
H18 -0.514 1.572 0.182
H19 -3.525 1.003 -0.636
H20 -2.470 1.619 -1.908
H21 -3.500 0.221 -2.213
H22 -1.500 -2.644 0.216
H23 -2.869 -2.501 -0.896
H24 -2.933 -1.724 0.685
H25 -0.994 -1.359 -3.109
H26 0.369 -1.573 -2.001
H27 0.075 0.000 -2.735
H28 1.818 2.531 1.234
H29 0.487 2.477 2.380
H30 2.149 2.355 2.987